## Proton affinity by substituent, computed (gas phase, 298.15 K, ±2 kJ/mol)

| substituent | molecule | product | proton affinity (kJ/mol) |
| --- | --- | --- | --- |
| 4-pyridyl | Cc1ccc(C(=O)Cc2ccncc2)cc1 | Cc1ccc(C(=[OH+])Cc2ccncc2)cc1 | 863.9 |
| chloro | Cc1ccc(C(=O)CCl)cc1 | Cc1ccc(C(=[OH+])CCl)cc1 | 869.4 |
| H | CC(=O)c1ccc(C)cc1 | CC(=[OH+])c1ccc(C)cc1 | 872.9 |
| methylsulfonyl | Cc1ccc(C(=O)CS(C)(=O)=O)cc1 | Cc1ccc(C(=[OH+])CS(C)(=O)=O)cc1 | 873.9 |
| 4-fluorophenyl | Cc1ccc(C(=O)Cc2ccc(F)cc2)cc1 | Cc1ccc(C(=[OH+])Cc2ccc(F)cc2)cc1 | 874.0 |
| cyclobutyl | Cc1ccc(C(=O)CC2CCC2)cc1 | Cc1ccc(C(=[OH+])CC2CCC2)cc1 | 890.3 |
| acetoxy | CC(=O)OCC(=O)c1ccc(C)cc1 | CC(=O)OCC(=[OH+])c1ccc(C)cc1 | 892.9 |
| methylsulfinyl | Cc1ccc(C(=O)CS(C)=O)cc1 | Cc1ccc(C(=[OH+])CS(C)=O)cc1 | 905.5 |